**Electron affinities of radicals (calculated, gas phase, 298.15 K, machine-learned potential, ±0.02 eV)**

{"radical": "N#Cc1ccc(C=CCB([O])O)cc1", "anion": "N#Cc1ccc(C=CCB([O-])O)cc1", "electron_affinity_ev": 3.498}
{"radical": "N#Cc1ccc(C=CC[S])cc1", "anion": "N#Cc1ccc(C=CC[S-])cc1", "electron_affinity_ev": 2.637}
{"radical": "[NH]C(=O)C=CCC(F)(F)F", "anion": "[NH-]C(=O)C=CCC(F)(F)F", "electron_affinity_ev": 3.245}
{"radical": "[NH]C(=O)C=CCCc1ccccc1", "anion": "[NH-]C(=O)C=CCCc1ccccc1", "electron_affinity_ev": 2.915}
{"radical": "[NH]C(=O)C=CC[SiH3]", "anion": "[NH-]C(=O)C=CC[SiH3]", "electron_affinity_ev": 2.928}
{"radical": "[NH]C(=O)C=CCc1cccs1", "anion": "[NH-]C(=O)C=CCc1cccs1", "electron_affinity_ev": 3.055}
{"radical": "NC(=O)[CH]C=CC(=O)O", "anion": "NC(=O)[CH-]C=CC(=O)O", "electron_affinity_ev": 2.425}
{"radical": "NC(=O)CC=CC([O])=O", "anion": "NC(=O)CC=CC(=O)[O-]", "electron_affinity_ev": 4.124}
{"radical": "[NH]C(=O)CC=CC(F)(F)F", "anion": "[NH-]C(=O)CC=CC(F)(F)F", "electron_affinity_ev": 3.288}
{"radical": "[NH]C(=O)CC=CC1CC1", "anion": "[NH-]C(=O)CC=CC1CC1", "electron_affinity_ev": 2.941}
{"radical": "NC(=O)[CH]C=CC1CC1", "anion": "NC(=O)[CH-]C=CC1CC1", "electron_affinity_ev": 1.541}
{"radical": "[NH]C(=O)CC=CC=O", "anion": "[NH-]C(=O)CC=CC=O", "electron_affinity_ev": 3.345}
{"radical": "NC(=O)[CH]C=CC=O", "anion": "NC(=O)[CH-]C=CC=O", "electron_affinity_ev": 2.597}